# Enthalpies of isomers (computed, isolated molecules, 298.15 K)

## C11H11FO2 (±1 kJ/mol)

isomer: enthalpy above the lowest of these (kJ/mol)
- COC(=O)C/C=C/c1cccc(F)c1: 0.0
- COC(=O)C/C=C\c1cccc(F)c1: 5.3

## C10H12O2 (±0.9 kJ/mol)

- C(=C/C1CC1)/OCc1ccco1: 0.0
- C(=C\C1CC1)/OCc1ccco1: 2.4

## C8H9NO3 (±0.9 kJ/mol)

- N#CCCC(=O)/C=C\CC(=O)O: 1.7
- N#CCCC(=O)/C=C/CC(=O)O: 0.0

## C6H13BN2O2Si (±2 kJ/mol)

- C[Si](C)(C)c1cc(B(O)O)[nH]n1: 36.6
- C[Si](C)(C)n1ccc(B(O)O)n1: 0.0

## C6H7NO2 (±1.7 kJ/mol)

- NC(=O)C#CC[C@H]1CO1: 207.8
- C#CC[C@H]1C(=O)N[C@H]1O: 153.1
- ONc1cccc(O)c1: 116.9
- NCC(=O)c1ccco1: 42.9
- C=NOC(=O)CC#CC: 284.2
- N#CC[C@H]1C[C@@H]1C(=O)O: 0.0
- CCc1coc(C=O)n1: 30.8
- C=CCc1cc(O)no1: 158.1

## C9H14N2O2 (±1 kJ/mol)

- C=C[C@H](N/C=C/NC(C)=O)C(C)=O: 5.4
- C=C[C@H](N/C=C\NC(C)=O)C(C)=O: 0.0

## C9H13NS (±2 kJ/mol)

- NCCSCc1ccccc1: 21.7
- CSc1cc(C(C)C)ccn1: 0.0
- CC(C)(C)c1ccncc1S: 19.5

## C8H12FN4OP (±1 kJ/mol)

- C[C@H](NO)[P@@](C)c1cn(C#CF)nc1N: 0.0
- C[C@H](NO)[P@](C)c1cn(C#CF)nc1N: 3.0